Computed bond lengths and angles (isolated molecules, atoms numbered as in the SMILES, hydrogens last)

**CC(=O)N[N@@]1C[C@@H]1c1cccs1**

bond	length (Å)
C1-C2	1.508
C2=O3	1.214
C2-N4	1.375
N4-N5	1.421
N5-C6	1.480
C6-C7	1.475
C7-C8	1.473
C8:C9	1.368
C9:C10	1.421
C10:C11	1.366
C11:S12	1.711
C7-N5	1.480
S12:C8	1.720

angle	value (degrees)
C1-C2-O3	122.9
C1-C2-N4	114.4
O3-C2-N4	122.7
C2-N4-N5	117.5
N4-N5-C6	111.0
N4-N5-C7	110.1
C6-N5-C7	59.8
N5-C6-C7	60.1
C6-C7-C8	122.0
C6-C7-N5	60.1
C8-C7-N5	116.3
C7-C8-C9	127.9
C7-C8-S12	120.8
C9-C8-S12	111.3

**N#Cc1ccc(/C=C/C(=O)CCl)cc1**

bond	length (Å)
N1#C2	1.158
C2-C3	1.434
C3:C4	1.394
C4:C5	1.386
C5:C6	1.398
C6-C7	1.461
C7=C8	1.341
C8-C9	1.479
C9=O10	1.213
C9-C11	1.517
C11-Cl12	1.781
C6:C13	1.401
C13:C14	1.383
C14:C3	1.399

angle	value (degrees)
N1-C2-C3	179.9
C2-C3-C4	120.0
C2-C3-C14	119.9
C4-C3-C14	120.1
C3-C4-C5	119.5
C4-C5-C6	121.1
C5-C6-C7	118.5
C5-C6-C13	118.7
C7-C6-C13	122.8
C6-C7-C8	126.6
C7-C8-C9	119.8
C8-C9-O10	123.2
C8-C9-C11	117.5
O10-C9-C11	119.2

**N#Cc1ccc(/C=C\C(=O)CCl)cc1**

bond	length (Å)
N1#C2	1.158
C2-C3	1.434
C3:C4	1.395
C4:C5	1.386
C5:C6	1.399
C6-C7	1.469
C7=C8	1.346
C8-C9	1.479
C9=O10	1.213
C9-C11	1.520
C11-Cl12	1.781
C6:C13	1.398
C13:C14	1.384
C14:C3	1.397

angle	value (degrees)
N1-C2-C3	179.8
C2-C3-C4	119.8
C2-C3-C14	120.0
C4-C3-C14	120.2
C3-C4-C5	119.4
C4-C5-C6	121.1
C5-C6-C7	117.6
C5-C6-C13	118.9
C7-C6-C13	123.5
C6-C7-C8	130.9
C7-C8-C9	128.0
C8-C9-O10	125.0
C8-C9-C11	115.9
O10-C9-C11	119.0

**C=C(C)[C@@H]1CCC=C1c1ccc(C)cc1**

bond	length (Å)
C1=C2	1.335
C2-C3	1.500
C2-C4	1.509
C4-C5	1.546
C5-C6	1.536
C6-C7	1.501
C7=C8	1.341
C8-C9	1.469
C9:C10	1.399
C10:C11	1.387
C11:C12	1.396
C12-C13	1.502
C12:C14	1.393
C14:C15	1.390
C8-C4	1.521
C15:C9	1.397

angle	value (degrees)
C1-C2-C3	121.8
C1-C2-C4	121.0
C3-C2-C4	117.2
C2-C4-C5	112.5
C2-C4-C8	115.4
C5-C4-C8	102.5
C4-C5-C6	105.9
C5-C6-C7	102.7
C6-C7-C8	112.6
C7-C8-C9	126.0
C7-C8-C4	110.9
C9-C8-C4	122.9
C8-C9-C10	121.2
C8-C9-C15	120.9